Distorted molecules, calculated positions (Å), relaxed positions (Å), forces (kcal/mol/Å, ±0.2) and work on the way back, half of force times distance (kcal/mol). Atoms in the order of the SMILES, hydrogens last

## C#CC[SiH2]COC(C)=O

atom x y z x0 y0 z0 Fx Fy Fz work
C1 1.730 3.489 -0.199 1.673 3.282 -0.180 132.4 -526.0 149.2 52.1
C2 1.961 1.966 -0.006 1.886 2.139 0.142 -79.5 366.7 -63.1 30.0
C3 2.015 0.713 0.533 2.086 0.733 0.459 72.0 -54.1 64.8 -0.4
Si4 1.400 -0.380 -0.745 1.247 -0.330 -0.846 -113.7 -59.4 -60.0 10.2
C5 -0.698 0.143 -1.228 -0.543 0.200 -1.178 78.8 56.4 41.4 8.7
O6 -1.579 -0.881 -0.613 -1.559 -0.710 -0.689 -9.6 31.8 -73.8 5.4
C7 -1.627 -1.087 0.640 -1.460 -1.016 0.606 178.9 130.0 116.6 17.6
C8 -2.668 -1.920 1.136 -2.539 -1.957 1.047 75.1 -75.6 -166.8 13.7
O9 -0.656 -0.471 1.494 -0.575 -0.593 1.314 -116.0 -76.4 -101.7 9.1
H10 1.443 4.271 -0.504 1.504 4.298 -0.438 -87.1 243.1 -106.6 -2.9
H11 3.167 0.640 0.396 3.153 0.500 0.479 -26.2 -22.0 23.1 2.7
H12 1.642 0.457 1.601 1.664 0.497 1.435 13.7 16.9 -41.7 3.9
H13 1.885 -0.140 -2.133 1.984 -0.123 -2.112 14.2 2.1 11.9 0.8
H14 1.202 -1.989 -0.604 1.297 -1.764 -0.504 15.3 45.0 5.4 6.1
H15 -0.734 0.338 -2.348 -0.738 0.257 -2.246 -20.5 -33.2 32.6 3.0
H16 -0.792 1.294 -0.784 -0.716 1.188 -0.747 -7.7 -74.8 -11.7 3.5
H17 -2.161 -2.913 0.891 -2.200 -2.976 0.866 -28.3 13.5 6.5 0.0
H18 -2.639 -1.838 2.064 -2.710 -1.831 2.110 -26.2 18.6 186.9 5.3
H19 -3.404 -1.729 0.450 -3.452 -1.793 0.483 -65.8 -2.6 -13.3 1.4

Sum of the work: 170.4 kcal/mol. Energy above the relaxed shape: 202.1 kcal/mol

## CC#C[C@H]1[C@@H]2[C@@H](NC(C)=O)[C@H]12

atom x y z x0 y0 z0 Fx Fy Fz work
C1 -1.242 -4.995 -0.604 -1.292 -4.920 -0.485 -79.4 55.4 50.5 7.1
C2 -1.077 -3.517 -0.747 -1.118 -3.487 -0.703 3.0 113.3 -44.4 0.7
C3 -0.965 -2.261 -1.009 -0.972 -2.305 -0.887 -30.4 -311.5 67.0 11.0
C4 -0.762 -0.994 -1.135 -0.800 -0.887 -1.112 61.7 156.3 83.6 8.2
C5 -0.986 0.044 -0.034 -0.993 0.031 0.059 -96.5 -99.4 141.6 7.6
C6 -0.275 1.124 -0.451 -0.180 1.172 -0.439 97.1 147.0 -67.3 7.7
N7 0.262 2.095 0.514 0.332 2.063 0.553 -34.5 -24.4 38.1 -0.1
C8 1.328 2.939 0.223 1.329 2.946 0.255 -7.4 -29.5 42.9 0.6
C9 1.726 3.779 1.459 1.742 3.854 1.387 -25.5 50.1 -115.1 5.8
O10 1.945 2.907 -0.821 1.861 2.970 -0.837 -10.5 5.1 3.9 0.6
C11 0.400 -0.217 -0.453 0.375 -0.215 -0.476 7.1 -40.1 -20.1 0.1
H12 -2.103 -5.131 0.177 -2.063 -5.107 0.261 30.1 5.8 -27.5 -0.5
H13 -0.410 -5.283 -0.058 -0.365 -5.374 -0.139 40.8 -34.5 6.2 2.2
H14 -1.626 -5.531 -1.446 -1.587 -5.414 -1.409 16.0 -5.3 -16.4 -0.3
H15 -1.128 -0.627 -1.953 -1.122 -0.536 -2.089 -33.7 52.1 -118.8 10.3
H16 -1.512 -0.125 1.114 -1.416 -0.175 1.026 34.3 9.5 -83.5 5.1
H17 -0.363 1.843 -1.367 -0.438 1.660 -1.374 -10.2 -50.5 17.2 4.9
H18 -0.230 2.055 1.460 -0.133 2.130 1.439 34.5 12.8 -41.9 2.6
H19 2.493 3.386 1.984 2.560 3.385 1.932 56.9 -27.1 34.4 1.0
H20 1.953 4.750 0.963 2.102 4.789 0.969 17.3 -12.6 13.4 1.1
H21 0.923 4.062 2.027 0.930 4.050 2.084 -49.0 -0.7 40.4 1.0
H22 1.264 -0.769 -0.012 1.249 -0.628 -0.009 -21.5 28.2 -4.2 2.1

Sum of the work: 78.9 kcal/mol. Energy above the relaxed shape: 78.9 kcal/mol

## Cc1ccc(COS(=O)(=O)c2ccccc2)cc1

atom x y z x0 y0 z0 Fx Fy Fz work
C1 2.450 -2.620 -0.561 2.472 -2.694 -0.495 51.1 -64.4 2.4 3.0
C2 1.475 -1.881 0.232 1.401 -1.953 0.256 -128.8 5.2 45.2 5.1
C3 1.683 -1.159 1.464 1.714 -1.179 1.370 10.7 -83.2 -142.1 7.7
C4 0.797 -0.466 2.125 0.724 -0.492 2.064 -130.5 5.3 -3.3 4.8
C5 -0.576 -0.541 1.747 -0.605 -0.578 1.664 44.2 -2.7 -17.5 0.1
C6 -1.598 0.336 2.462 -1.667 0.196 2.382 -270.9 -365.9 -499.7 54.9
O7 -2.428 1.042 1.531 -2.379 1.116 1.508 62.1 68.2 -5.0 4.1
S8 -1.506 2.434 0.962 -1.613 2.392 0.966 -220.8 -67.2 -101.7 13.0
O9 -2.624 3.302 0.675 -2.643 3.301 0.613 36.6 -6.6 -0.7 -0.3
O10 -0.545 2.731 1.839 -0.592 2.742 1.897 132.5 39.4 120.1 0.6
C11 -0.878 1.783 -0.539 -0.855 1.813 -0.511 81.4 48.7 113.8 3.3
C12 -1.758 1.614 -1.479 -1.665 1.520 -1.605 99.3 -79.0 -194.5 20.6
C13 -1.132 1.124 -2.732 -1.078 1.037 -2.765 39.6 -9.3 24.3 1.1
C14 0.534 0.855 -2.867 0.303 0.857 -2.825 -278.0 -18.2 -127.8 29.4
C15 1.084 1.333 -1.892 1.100 1.165 -1.729 192.4 40.8 242.3 17.9
C16 0.503 1.720 -0.631 0.522 1.647 -0.560 0.9 -2.3 -0.1 0.1
C17 -0.846 -1.369 0.576 -0.929 -1.367 0.560 -190.8 125.9 115.2 7.1
C18 -0.013 -2.022 -0.083 0.064 -2.037 -0.139 216.5 -60.9 -67.7 10.7
H19 2.637 -3.757 -0.137 2.633 -3.683 -0.064 -9.0 63.1 -14.0 1.8
H20 3.446 -2.084 -0.460 3.418 -2.158 -0.457 -22.1 -20.2 -15.0 1.0
H21 2.158 -2.886 -1.629 2.193 -2.828 -1.538 7.9 24.3 29.2 2.2
H22 2.657 -1.118 1.574 2.746 -1.095 1.688 111.3 15.4 39.8 7.4
H23 1.065 0.103 2.922 0.986 0.136 2.906 17.4 37.9 51.6 -0.5
H24 -2.373 -0.358 2.817 -2.463 -0.450 2.744 7.5 -1.2 9.9 -0.6
H25 -1.284 0.694 3.084 -1.250 0.761 3.211 245.0 309.6 478.3 44.9
H26 -2.725 1.736 -1.555 -2.732 1.678 -1.542 -109.8 18.4 12.0 -0.1
H27 -1.785 0.850 -3.577 -1.692 0.806 -3.623 11.6 5.9 9.9 0.2
H28 0.830 0.569 -3.804 0.756 0.484 -3.733 23.8 -22.0 -40.7 -1.4
H29 2.201 1.073 -1.698 2.171 1.029 -1.780 -33.8 24.0 -19.7 0.8
H30 1.147 1.897 0.284 1.118 1.889 0.306 -21.7 -3.9 -33.8 0.0
H31 -1.948 -1.310 0.229 -1.958 -1.430 0.232 40.0 -7.8 14.1 0.3
H32 -0.207 -2.557 -0.960 -0.198 -2.627 -1.007 -15.5 -17.0 -25.0 1.1

Sum of the work: 240.3 kcal/mol. Energy above the relaxed shape: 222.5 kcal/mol

## FC[C@@H]1O[C@H]1Cc1ccccc1

atom x y z x0 y0 z0 Fx Fy Fz work
F1 3.158 -2.651 2.762 3.158 -2.651 2.762 0.2 -0.2 0.0 0.0
C2 2.975 -2.061 1.522 2.975 -2.061 1.522 -0.2 0.2 0.6 0.0
C3 2.001 -0.939 1.631 2.001 -0.939 1.631 0.3 -2.5 0.3 0.0
O4 0.618 -1.297 1.562 0.618 -1.297 1.562 1.1 -3.4 0.3 0.0
C5 1.186 -0.550 0.481 1.186 -0.550 0.481 -5.2 17.2 14.8 0.0
C6 0.675 0.893 0.383 0.682 0.856 0.304 15.2 -50.4 -125.9 6.0
C7 -0.639 0.889 -0.418 -0.639 0.889 -0.418 5.3 4.5 20.2 0.0
C8 -1.773 0.318 0.167 -1.773 0.318 0.167 -1.0 0.4 -2.4 0.0
C9 -2.987 0.316 -0.508 -2.987 0.316 -0.508 -0.3 -1.5 0.6 0.0
C10 -3.087 0.885 -1.774 -3.087 0.885 -1.774 -0.6 0.2 -0.5 0.0
C11 -1.966 1.457 -2.361 -1.966 1.457 -2.361 0.1 -1.4 -0.2 0.0
C12 -0.750 1.456 -1.685 -0.750 1.456 -1.685 4.4 0.0 1.1 0.0
H13 2.600 -2.820 0.837 2.600 -2.820 0.837 -0.1 -0.2 -0.2 0.0
H14 3.947 -1.698 1.184 3.947 -1.698 1.184 0.0 0.0 0.1 0.0
H15 2.228 -0.191 2.383 2.228 -0.191 2.383 0.3 0.1 -0.1 0.0
H16 1.289 -1.129 -0.433 1.289 -1.129 -0.433 -1.8 5.2 -1.2 0.0
H17 1.423 1.428 -0.258 1.423 1.428 -0.258 -11.2 -2.9 18.0 0.0
H18 0.591 1.312 1.291 0.591 1.312 1.291 -7.0 33.1 73.8 0.0
H19 -1.692 -0.133 1.147 -1.692 -0.133 1.147 -0.2 0.2 0.3 0.0
H20 -3.856 -0.131 -0.046 -3.856 -0.131 -0.046 0.1 0.2 -0.1 0.0
H21 -4.033 0.881 -2.297 -4.033 0.881 -2.297 0.4 0.3 0.3 0.0
H22 -2.036 1.900 -3.345 -2.036 1.900 -3.345 0.2 0.0 0.2 0.0
H23 0.122 1.902 -2.146 0.122 1.902 -2.146 -0.2 0.6 0.1 0.0

Sum of the work: 6.0 kcal/mol. Energy above the relaxed shape: 5.6 kcal/mol